Distorted molecules, computed positions (Å) and forces (eV/Å, ±0.009). Atoms in the order of the SMILES, hydrogens last

COCC(=O)N(C)COc1ccccc1:

Energy above the relaxed shape: 0.693 eV

atom  x (Å)   y (Å)   z (Å)   Fx (eV/Å)  Fy (eV/Å)  Fz (eV/Å)
C1    -2.252  -0.598  1.156   2.004      -0.059     3.627
O2    -1.939  -1.927  0.839   -0.875     -0.293     -1.276
C3    -2.057  -2.115  -0.604  4.380      -0.781     3.192
C4    -0.936  -1.358  -1.307  0.483      -0.488     -0.893
O5    -1.231  -0.679  -2.285  0.111      0.117      0.328
N6    0.388   -1.564  -0.927  -2.003     1.065      -0.759
C7    0.803   -2.409  0.157   -0.460     -0.282     -0.289
C8    1.387   -0.763  -1.585  1.649      -1.503     0.799
O9    2.112   0.013   -0.624  -0.121     -0.329     -0.845
C10   1.508   1.131   -0.125  -0.528     -1.192     -1.244
C11   0.326   1.640   -0.626  -1.201     0.481      -0.854
C12   -0.188  2.800   -0.050  0.364      0.034      0.910
C13   0.457   3.392   1.061   -0.932     -0.152     -0.841
C14   1.621   2.812   1.548   0.076      1.158      0.474
C15   2.149   1.699   0.922   0.750      0.768      1.405
H16   -1.426  0.052   0.866   -0.150     0.305      -0.297
H17   -2.247  -0.566  2.319   -0.168     0.027      -1.906
H18   -3.181  -0.229  0.831   -1.266     0.187      -0.772
H19   -2.944  -1.775  -0.919  -3.214     1.112      -1.423
H20   -1.914  -3.177  -0.707  -0.193     -0.406     -0.481
H21   0.925   -1.887  1.080   0.181      0.507      0.586
H22   0.066   -3.182  0.326   0.055      -0.197     -0.054
H23   1.734   -2.827  -0.155  0.693      -0.521     0.084
H24   0.952   -0.225  -2.401  -0.251     0.478      -0.155
H25   2.174   -1.462  -1.976  -0.615     0.686      0.255
H26   -0.251  1.205   -1.472  0.760      0.162      0.777
H27   -1.130  3.191   -0.414  0.142      0.103      -0.010
H28   -0.003  4.281   1.490   0.348      -0.231     0.089
H29   2.142   3.302   2.387   -0.255     -0.507     -0.493
H30   3.076   1.284   1.264   0.233      -0.248     0.069

CC(=O)OCSC(C)=O:

Energy above the relaxed shape: 0.298 eV

atom  x (Å)   y (Å)   z (Å)   Fx (eV/Å)  Fy (eV/Å)  Fz (eV/Å)
C1    -0.930  -1.263  2.922   1.096      -0.964     -1.110
C2    -1.148  -0.235  1.847   -0.056     0.157      1.723
O3    -1.371  0.928   2.086   -0.032     -0.091     -0.505
O4    -1.038  -0.768  0.641   -0.431     0.593      -1.288
C5    -1.266  0.192   -0.430  2.264      -0.103     1.466
S6    0.194   1.253   -0.662  -0.254     -0.138     0.135
C7    1.023   0.307   -1.963  -0.097     2.236      1.302
C8    2.257   0.973   -2.422  1.486      1.062      -0.826
O9    0.555   -0.660  -2.430  -0.837     -2.388     -1.093
H10   -1.484  -2.181  2.704   0.135      0.190      -0.022
H11   0.158   -1.527  2.923   -0.868     0.176      0.047
H12   -1.205  -0.890  3.869   -0.252     0.517      0.885
H13   -1.350  -0.389  -1.281  -0.311     -1.054     -1.684
H14   -2.085  0.812   -0.235  -1.143     0.728      0.413
H15   2.915   0.214   -2.907  -0.444     0.693      0.392
H16   2.796   1.512   -1.600  -0.494     -0.612     -0.681
H17   1.986   1.765   -3.190  0.236      -1.001     0.844

COC(=O)C/C(=N/COc1ccccc1)OC:

Energy above the relaxed shape: 1.659 eV

atom  x (Å)   y (Å)   z (Å)   Fx (eV/Å)  Fy (eV/Å)  Fz (eV/Å)
C1    -1.577  1.301   -2.803  -1.387     -1.789     -2.390
O2    -1.304  -0.120  -2.613  1.080      0.880      -1.654
C3    -1.875  -0.741  -1.619  -2.404     3.916      0.783
O4    -2.728  -0.183  -0.933  0.723      -1.095     -0.341
C5    -1.358  -2.045  -1.412  0.777      -3.212     0.722
C6    -0.168  -1.991  -0.477  -1.598     -3.725     -1.768
N7    0.364   -0.934  -0.221  2.938      3.118      2.266
C8    1.552   -0.918  0.742   -1.324     2.548      -4.288
O9    2.139   0.381   0.642   1.010      -2.325     -0.849
C10   1.531   1.420   1.184   0.250      0.995      0.436
C11   0.304   1.420   1.753   -4.438     -1.442     1.113
C12   -0.283  2.553   2.372   2.786      0.102      -1.284
C13   0.472   3.743   2.388   0.671      -3.537     -1.385
C14   1.738   3.778   1.823   -1.581     -4.823     -0.785
C15   2.252   2.589   1.226   0.725      2.044      0.504
O16   0.320   -3.197  -0.055  1.872      1.318      1.570
C17   -0.142  -4.448  -0.398  -1.809     0.566      -3.173
H18   -1.323  1.818   -1.958  0.768      1.242      2.125
H19   -2.664  1.440   -2.996  0.797      -0.108     0.075
H20   -0.982  1.607   -3.683  -0.351     -0.301     0.631
H21   -2.128  -2.639  -0.930  -0.177     -0.109     0.055
H22   -1.066  -2.586  -2.322  -0.080     0.426      0.090
H23   1.158   -1.040  1.658   -1.021     -0.756     3.335
H24   2.278   -1.621  0.445   0.850      -0.675     -0.138
H25   -0.405  0.514   1.685   1.474      1.351      0.076
H26   -1.251  2.500   2.781   -0.911     -0.055     0.351
H27   0.051   4.560   2.755   -1.580     3.515      1.734
H28   2.347   4.564   1.865   2.025      3.180      0.126
H29   3.271   2.585   0.841   -0.265     0.017      -0.009
H30   0.431   -5.245  0.018   0.470      -0.105     0.506
H31   -1.184  -4.476  -0.139  -0.535     -0.752     0.454
H32   -0.145  -4.517  -1.531  0.245      -0.410     1.113